Calculated positions (Å), displacements from the relaxed shape (Å), forces (meV/Å, ±9) and work on the way back, half of force times distance (meV), distorted molecules. Atoms in the order of the SMILES, hydrogens last

COP(=O)(OC)Oc1ccc(C(C)=O)o1:

| atom | x (Å) | y (Å) | z (Å) | dx (Å) | dy (Å) | dz (Å) | Fx (meV/Å) | Fy (meV/Å) | Fz (meV/Å) | work (meV) |
| --- | --- | --- | --- | --- | --- | --- | --- | --- | --- | --- |
| C1 | -2.833 | 0.975 | 2.770 | -0.004 | 0.025 | 0.040 | -2941 | -2830 | -2085 | 71 |
| O2 | -1.986 | -0.179 | 2.524 | -0.029 | -0.003 | -0.003 | 1144 | 318 | -1084 | 15 |
| P3 | -0.528 | 0.091 | 1.909 | -0.006 | 0.012 | -0.054 | 1632 | 2031 | 4397 | 111 |
| O4 | 0.227 | 1.258 | 2.576 | 0.040 | 0.027 | 0.080 | -2291 | -3289 | -2296 | 182 |
| O5 | 0.204 | -1.325 | 2.039 | 0.023 | -0.016 | -0.059 | -283 | 1459 | -918 | -12 |
| C6 | 0.987 | -1.561 | 3.187 | 0.092 | 0.048 | -0.122 | -3340 | -4267 | 3227 | 453 |
| O7 | -0.763 | 0.228 | 0.351 | 0.055 | 0.096 | -0.041 | -9094 | -2088 | 7292 | 500 |
| C8 | 0.095 | 0.393 | -0.430 | -0.064 | -0.054 | 0.054 | 12617 | 3692 | -10345 | 783 |
| C9 | 1.371 | 1.157 | -0.487 | 0.082 | -0.045 | -0.076 | -4131 | 875 | 8737 | 521 |
| C10 | 1.853 | 1.220 | -1.687 | 0.000 | 0.091 | 0.031 | 2365 | -1961 | -6085 | 184 |
| C11 | 1.022 | 0.322 | -2.350 | -0.004 | -0.028 | 0.118 | 6214 | 2501 | -9128 | 586 |
| C12 | 0.975 | -0.110 | -3.861 | -0.103 | -0.039 | 0.008 | 5362 | 3678 | 4392 | 330 |
| C13 | 0.001 | -0.910 | -4.340 | 0.037 | 0.041 | 0.029 | -1757 | -6305 | -3999 | 220 |
| O14 | 1.898 | 0.251 | -4.532 | -0.102 | -0.041 | 0.042 | 1594 | 803 | -1422 | 128 |
| O15 | 0.009 | -0.056 | -1.848 | 0.042 | 0.025 | -0.150 | -7707 | -2442 | 8788 | 851 |
| H16 | -2.312 | 1.654 | 3.325 | -0.017 | -0.092 | 0.084 | 1086 | 2293 | 743 | 84 |
| H17 | -3.714 | 0.624 | 3.292 | -0.064 | 0.033 | -0.047 | 410 | -574 | 1218 | 51 |
| H18 | -3.465 | 1.186 | 1.864 | -0.263 | -0.115 | 0.092 | 1817 | 913 | 112 | 286 |
| H19 | 1.625 | -2.478 | 3.085 | 0.134 | 0.010 | -0.013 | -907 | 863 | -432 | 54 |
| H20 | 1.560 | -0.827 | 3.605 | 0.027 | -0.055 | 0.024 | 1304 | 2568 | 123 | 52 |
| H21 | 0.151 | -1.817 | 4.121 | -0.038 | 0.002 | 0.013 | 2379 | 473 | -2442 | 61 |
| H22 | 1.749 | 1.748 | 0.444 | 0.111 | 0.018 | -0.013 | -907 | -1373 | -1734 | 51 |
| H23 | 2.803 | 1.566 | -2.158 | 0.048 | -0.027 | -0.082 | -1143 | -170 | 848 | 60 |
| H24 | -0.913 | -0.477 | -4.206 | 0.083 | -0.023 | 0.032 | -2692 | 1031 | -71 | 125 |
| H25 | -0.075 | -1.907 | -3.813 | -0.003 | -0.034 | -0.021 | 223 | 1048 | -322 | 15 |
| H26 | 0.270 | -1.169 | -5.477 | 0.136 | 0.001 | -0.060 | -953 | 754 | 2486 | 139 |

Sum of the work: 5900 meV. Energy above the relaxed shape: 5724 meV

CC/C=C\C=C/CC(=O)O:

| atom | x (Å) | y (Å) | z (Å) | dx (Å) | dy (Å) | dz (Å) | Fx (meV/Å) | Fy (meV/Å) | Fz (meV/Å) | work (meV) |
| --- | --- | --- | --- | --- | --- | --- | --- | --- | --- | --- |
| C1 | -3.212 | -1.728 | -1.456 | -0.167 | 0.001 | 0.166 | 13896 | -4033 | -7645 | 1797 |
| C2 | -2.261 | -1.731 | -0.366 | 0.049 | 0.043 | -0.083 | -4575 | -1287 | 6021 | 390 |
| C3 | -1.982 | -0.475 | 0.398 | 0.004 | -0.075 | 0.188 | -6339 | -1022 | -3279 | 283 |
| C4 | -0.886 | 0.163 | 0.332 | -0.119 | 0.030 | -0.066 | 7840 | 3299 | 3211 | 523 |
| C5 | 0.613 | -0.664 | 0.156 | 0.112 | -0.123 | -0.018 | -4502 | 8587 | 2857 | 806 |
| C6 | 1.747 | -0.035 | 0.262 | 0.039 | -0.051 | -0.097 | -1572 | -851 | 480 | 32 |
| C7 | 1.721 | 1.258 | 0.839 | -0.216 | -0.165 | 0.017 | 4849 | 7556 | 2742 | 1124 |
| C8 | 3.398 | 1.862 | 0.632 | 0.053 | -0.031 | 0.049 | 2808 | 567 | -4595 | 47 |
| O9 | 4.445 | 1.311 | 0.043 | 0.174 | 0.092 | -0.174 | -5874 | 2481 | 3931 | 739 |
| O10 | 3.412 | 3.372 | 0.682 | -0.056 | 0.163 | -0.170 | -20260 | -8497 | 3151 | 393 |
| H11 | -3.139 | -2.765 | -1.944 | 0.164 | -0.034 | 0.017 | -779 | 981 | 1187 | 70 |
| H12 | -4.078 | -1.448 | -1.455 | -0.111 | -0.295 | 0.085 | -9138 | 3789 | 431 | 33 |
| H13 | -2.406 | -1.319 | -2.372 | 0.019 | -0.061 | 0.011 | -3026 | 233 | 1360 | 28 |
| H14 | -3.233 | -2.330 | 0.238 | -0.289 | -0.057 | -0.216 | 3300 | 817 | 580 | 563 |
| H15 | -1.406 | -2.313 | -0.341 | 0.003 | 0.065 | 0.038 | 1120 | -1674 | -887 | 70 |
| H16 | -2.965 | 0.079 | 0.333 | -0.121 | -0.154 | -0.082 | 1152 | 27 | 1203 | 121 |
| H17 | -0.785 | 1.285 | 0.878 | -0.065 | 0.130 | 0.125 | -344 | -3116 | -1862 | 308 |
| H18 | 0.427 | -1.446 | -0.301 | -0.047 | 0.121 | -0.134 | -970 | -7754 | -3945 | 182 |
| H19 | 2.577 | -0.595 | -0.020 | -0.022 | -0.028 | -0.189 | 1895 | -108 | -177 | 3 |
| H20 | 1.741 | 1.532 | 2.016 | -0.015 | 0.006 | 0.120 | -580 | -1629 | -2334 | 141 |
| H21 | 1.183 | 2.280 | 0.447 | -0.081 | 0.147 | 0.107 | 972 | -3073 | 225 | 253 |
| H22 | 4.154 | 3.541 | 0.591 | -0.241 | 0.110 | -0.102 | 20128 | 4705 | -2654 | 2031 |

Sum of the work: 9936 meV. Energy above the relaxed shape: 10225 meV

COCN(C)/C=C\CC(C)=O:

| atom | x (Å) | y (Å) | z (Å) | dx (Å) | dy (Å) | dz (Å) | Fx (meV/Å) | Fy (meV/Å) | Fz (meV/Å) | work (meV) |
| --- | --- | --- | --- | --- | --- | --- | --- | --- | --- | --- |
| C1 | 1.615 | -0.453 | -2.441 | -0.023 | -0.027 | -0.020 | 1166 | 1217 | 932 | 39 |
| O2 | 1.524 | 0.427 | -1.281 | -0.007 | 0.026 | -0.001 | 1600 | -1269 | -1129 | 22 |
| C3 | 0.254 | 0.916 | -1.185 | 0.043 | 0.000 | -0.021 | -1575 | -164 | 1476 | 49 |
| N4 | 0.088 | 1.738 | -0.026 | 0.006 | -0.012 | 0.000 | 298 | 683 | 467 | 3 |
| C5 | 0.805 | 3.045 | -0.109 | 0.032 | 0.020 | -0.010 | -818 | -1050 | 438 | 26 |
| C6 | -0.101 | 1.204 | 1.277 | 0.029 | -0.035 | 0.033 | 116 | 3774 | -2184 | 100 |
| C7 | -0.192 | -0.009 | 1.705 | -0.003 | 0.013 | -0.003 | 261 | -3597 | 807 | 25 |
| C8 | 0.135 | -1.320 | 0.965 | 0.036 | -0.007 | -0.024 | -1492 | 436 | 928 | 40 |
| C9 | -1.126 | -1.987 | 0.419 | 0.026 | -0.022 | -0.010 | 492 | 585 | -148 | -1 |
| C10 | -2.162 | -2.412 | 1.395 | 0.020 | 0.013 | -0.031 | -159 | 22 | 1384 | 23 |
| O11 | -1.269 | -2.145 | -0.772 | 0.046 | -0.042 | -0.006 | -102 | -159 | -392 | -2 |
| H12 | 0.944 | -1.282 | -2.348 | 0.000 | -0.011 | 0.011 | -536 | -437 | 35 | -3 |
| H13 | 2.652 | -0.799 | -2.448 | -0.007 | -0.005 | 0.012 | -283 | -4 | -90 | 0 |
| H14 | 1.428 | 0.131 | -3.341 | 0.003 | -0.005 | -0.005 | -142 | -113 | -110 | 0 |
| H15 | -0.459 | 0.095 | -1.130 | 0.046 | 0.000 | -0.021 | -185 | -136 | 85 | 5 |
| H16 | -0.017 | 1.481 | -2.047 | -0.010 | -0.034 | 0.010 | -79 | 790 | -864 | 17 |
| H17 | 0.598 | 3.482 | -1.075 | 0.027 | -0.003 | -0.010 | -58 | 106 | -231 | 0 |
| H18 | 0.441 | 3.721 | 0.670 | 0.042 | 0.037 | -0.012 | 49 | -181 | -91 | 2 |
| H19 | 1.868 | 2.897 | -0.004 | 0.014 | -0.023 | -0.020 | 447 | 98 | 66 | -1 |
| H20 | -0.296 | 2.023 | 1.971 | 0.011 | -0.006 | 0.006 | 77 | -230 | -35 | -1 |
| H21 | -0.465 | -0.095 | 2.750 | 0.001 | 0.008 | -0.001 | 18 | -177 | -47 | 1 |
| H22 | 0.543 | -2.022 | 1.680 | 0.003 | -0.013 | -0.025 | 338 | -93 | 259 | 2 |
| H23 | 0.813 | -1.175 | 0.161 | 0.004 | -0.010 | -0.018 | 611 | 163 | -556 | -5 |
| H24 | -3.014 | -2.852 | 0.919 | 0.016 | 0.013 | 0.009 | -321 | -228 | -438 | 6 |
| H25 | -2.522 | -1.574 | 2.024 | -0.011 | 0.007 | -0.007 | 390 | -306 | -368 | 2 |
| H26 | -1.727 | -3.154 | 2.088 | 0.012 | 0.001 | -0.015 | -115 | 271 | -197 | -1 |

Sum of the work: 347 meV. Energy above the relaxed shape: 341 meV